Calculated conformers (isolated molecules, atoms numbered as in the SMILES, hydrogens last, ±0.1 kcal/mol)

O=S(=O)(O)Oc1ccc(CO)o1:

| conformer | shape | energy above the lowest (kcal/mol) |
| --- | --- | --- |
| 1 | O1-S2-O4-H13 46°; O1-S2-O5-C6 -36°; S2-O5-C6-C7 129°; C8-C9-C10-O11 119°; C9-C10-O11-H18 -57° | 0.00 |
| 2 | O1-S2-O4-H13 -30°; O1-S2-O5-C6 176°; S2-O5-C6-C7 71°; C8-C9-C10-O11 -111°; C9-C10-O11-H18 -64° | 0.90 |
| 3 | O1-S2-O4-H13 -179°; O1-S2-O5-C6 -168°; S2-O5-C6-C7 129°; C8-C9-C10-O11 -91°; C9-C10-O11-H18 -51° | 1.17 |
| 4 | O1-S2-O4-H13 165°; O1-S2-O5-C6 -77°; S2-O5-C6-C7 74°; C8-C9-C10-O11 109°; C9-C10-O11-H18 61° | 1.68 |
| 5 | O1-S2-O4-H13 -168°; O1-S2-O5-C6 -49°; S2-O5-C6-C7 78°; C8-C9-C10-O11 -3°; C9-C10-O11-H18 176° | 2.14 |

C=CCC[C@H](O)[C@H](O)OC(C)=O:

| conformer | shape | energy above the lowest (kcal/mol) |
| --- | --- | --- |
| 1 | C1-C2-C3-C4 -118°; C2-C3-C4-C5 -176°; C3-C4-C5-O6 -63°; C4-C5-O6-H21 -171°; C4-C5-C7-O8 176°; hydrogen bond O8-H···O12 2.10 Å | 0.00 |
| 2 | C1-C2-C3-C4 -124°; C2-C3-C4-C5 57°; C3-C4-C5-O6 179°; C4-C5-O6-H21 -170°; C4-C5-C7-O8 171°; hydrogen bond O6-H···O8 2.19 Å; hydrogen bond O8-H···O12 2.12 Å | 0.01 |
| 3 | C1-C2-C3-C4 -117°; C2-C3-C4-C5 -171°; C3-C4-C5-O6 63°; C4-C5-O6-H21 179°; C4-C5-C7-O8 -61°; hydrogen bond O8-H···O12 2.16 Å | 0.16 |
| 4 | C1-C2-C3-C4 -131°; C2-C3-C4-C5 80°; C3-C4-C5-O6 60°; C4-C5-O6-H21 179°; C4-C5-C7-O8 -60°; hydrogen bond O8-H···O12 2.16 Å | 0.66 |
| 5 | C1-C2-C3-C4 -119°; C2-C3-C4-C5 178°; C3-C4-C5-O6 -174°; C4-C5-O6-H21 -65°; C4-C5-C7-O8 162°; hydrogen bond O6-H···O12 1.85 Å; hydrogen bond O8-H···O6 2.01 Å | 0.72 |

C=CCC[C@H](O)[C@@H](O)OC(C)=O:

| conformer | shape | energy above the lowest (kcal/mol) |
| --- | --- | --- |
| 1 | C1-C2-C3-C4 0°; C2-C3-C4-C5 -179°; C3-C4-C5-O6 -61°; C4-C5-O6-H21 -172°; C4-C5-C7-O8 177°; hydrogen bond O8-H···O12 2.16 Å | 0.00 |
| 2 | C1-C2-C3-C4 -109°; C2-C3-C4-C5 -59°; C3-C4-C5-O6 -57°; C4-C5-O6-H21 -172°; C4-C5-C7-O8 176°; hydrogen bond O8-H···O12 2.17 Å | 0.17 |
| 3 | C1-C2-C3-C4 -8°; C2-C3-C4-C5 -74°; C3-C4-C5-O6 -66°; C4-C5-O6-H21 -174°; C4-C5-C7-O8 176°; hydrogen bond O8-H···O12 2.17 Å | 0.38 |
| 4 | C1-C2-C3-C4 -127°; C2-C3-C4-C5 86°; C3-C4-C5-O6 65°; C4-C5-O6-H21 -175°; C4-C5-C7-O8 -177°; hydrogen bond O8-H···O12 2.22 Å | 0.43 |
| 5 | C1-C2-C3-C4 -112°; C2-C3-C4-C5 -58°; C3-C4-C5-O6 -55°; C4-C5-O6-H21 175°; C4-C5-C7-O8 89°; hydrogen bond O6-H···O12 1.84 Å; hydrogen bond O8-H···O6 1.99 Å | 1.02 |